Calculated bonds broken and formed (isolated molecules, 298.15 K, bond dissociation enthalpies in kJ/mol, ±2 kJ/mol):

OCc1cc(Cl)[nH]n1 + N → Nc1cc(Cl)[nH]n1 + CO; broken C-C in OCc1cc(Cl)[nH]n1 440.0, N-H in N 448.6; formed C-N in Nc1cc(Cl)[nH]n1 457.6, C-H in CO 401.6; ΔH 888.6 - 859.2 = 29.4 kJ/mol

OCc1cc(F)[nH]n1 + S → OCc1cc(S)[nH]n1 + F; broken C-F in OCc1cc(F)[nH]n1 535.9, S-H in S 380.5; formed C-S in OCc1cc(S)[nH]n1 393.7, F-H in F 570.3; ΔH 916.4 - 964.0 = -47.6 kJ/mol

Brc1cncc(C2CC2)c1 + CCl → C + Clc1c(Br)cncc1C1CC1; broken H-C in Brc1cncc(C2CC2)c1 472.3, C-Cl in CCl 349.7; formed H-C in C 438.0, C-Cl in Clc1c(Br)cncc1C1CC1 395.8; ΔH 822.0 - 833.8 = -11.8 kJ/mol